**Reaction energies (computed, gas phase, 298.15 K, from a machine-learned potential, ±0.03 eV)**

reaction	type	heat of reaction (eV)	Gibbs energy of reaction (eV)
CC(C#N)[Si](C)(C)C + O -> CC(C(N)=O)[Si](C)(C)C	addition of water to the C≡N bond	-0.704	-0.221
CC(C#N)[Si](C)(C)C + ClCl -> CC(C#N)[Si](C)(C)CCl + Cl	chlorination of a saturated carbon	-1.093	-1.068
CC(C#N)[Si](C)(C)C + C -> CC + C[Si](C)(C)CC#N	exchange of groups with methane	0.061	0.015
CC(C#N)[Si](C)(C)C + C -> C#N + CC(C)[Si](C)(C)C	exchange of groups with methane	0.598	0.583
CC(C#N)[Si](C)(C)C + ClCl -> CC(Cl)(C#N)[Si](C)(C)C + Cl	chlorination of a saturated carbon	-1.132	-1.094
CC(C#N)c1ccc(C#N)cc1 + C -> CC#N + CCc1ccc(C#N)cc1	exchange of groups with methane	0.022	-0.046
CC(C#N)c1ccc(C#N)cc1 + ClCl -> CC(C#N)c1ccc(C#N)cc1Cl + Cl	chlorination of the aromatic ring	-1.228	-1.197
CC(C#N)c1ccc(C#N)cc1 + O[N+](=O)[O-] -> CC(C#N)c1ccc(C#N)c([N+](=O)[O-])c1 + O	nitration of the aromatic ring with nitric acid	-0.989	-0.918
CC(C#N)c1ccc(C#N)cc1 + O -> CC(C(N)=O)c1ccc(C#N)cc1	addition of water to the C≡N bond	-0.815	-0.327
CC(C#N)c1ccc(C#N)cc1 + ClCl -> CC(Cl)(C#N)c1ccc(C#N)cc1 + Cl	chlorination of a saturated carbon	-1.059	-1.019
CC(C#N)c1ccc(C#N)cc1 + ClCl -> CC(C#N)c1ccc(C#N)c(Cl)c1 + Cl	chlorination of the aromatic ring	-1.170	-1.142
CC(C#N)c1ccc(C#N)cc1 + O[N+](=O)[O-] -> CC(C#N)c1ccc(C#N)cc1[N+](=O)[O-] + O	nitration of the aromatic ring with nitric acid	-1.062	-0.984
CC(C#N)c1ccc(C#N)cc1 + ClCl -> N#Cc1ccc(C(C#N)CCl)cc1 + Cl	chlorination of a saturated carbon	-1.126	-1.099
CC(C#N)c1ccc(Cl)cc1 + ClCl -> CC(C#N)c1ccc(Cl)cc1Cl + Cl	chlorination of the aromatic ring	-1.253	-1.221
CC(C#N)c1ccc(Cl)cc1 + ClCl -> CC(Cl)(C#N)c1ccc(Cl)cc1 + Cl	chlorination of a saturated carbon	-1.079	-1.038
CC(C#N)c1ccc(Cl)cc1 + ClCl -> CC(C#N)c1ccc(Cl)c(Cl)c1 + Cl	chlorination of the aromatic ring	-1.169	-1.139
CC(C#N)c1ccc(Cl)cc1 + C -> CC#N + CCc1ccc(Cl)cc1	exchange of groups with methane	0.058	-0.010
CC(C#N)c1ccc(Cl)cc1 + O[N+](=O)[O-] -> CC(C#N)c1ccc(Cl)cc1[N+](=O)[O-] + O	nitration of the aromatic ring with nitric acid	-1.117	-1.038
CC(C#N)c1ccc(Cl)cc1 + O -> CC(C(N)=O)c1ccc(Cl)cc1	addition of water to the C≡N bond	-0.797	-0.305
CC(C#N)c1ccc(Cl)cc1 + O[N+](=O)[O-] -> CC(C#N)c1ccc(Cl)c([N+](=O)[O-])c1 + O	nitration of the aromatic ring with nitric acid	-0.980	-0.916
CC(C#N)c1ccc(Cl)cc1 + ClCl -> N#CC(CCl)c1ccc(Cl)cc1 + Cl	chlorination of a saturated carbon	-1.137	-1.110
CC(C#N)c1ccccc1 + ClCl -> CC(Cl)(C#N)c1ccccc1 + Cl	chlorination of a saturated carbon	-1.083	-1.043
CC(C#N)c1ccccc1 + O -> CC(C(N)=O)c1ccccc1	addition of water to the C≡N bond	-0.788	-0.297
CC(C#N)c1ccccc1 + O[N+](=O)[O-] -> CC(C#N)c1cccc([N+](=O)[O-])c1 + O	nitration of the aromatic ring with nitric acid	-1.291	-1.225
CC(C#N)c1ccccc1 + O[N+](=O)[O-] -> CC(C#N)c1ccccc1[N+](=O)[O-] + O	nitration of the aromatic ring with nitric acid	-1.179	-1.099
CC(C#N)c1ccccc1 + ClCl -> N#CC(CCl)c1ccccc1 + Cl	chlorination of a saturated carbon	-1.145	-1.125
CC(C#N)c1ccccc1 + ClCl -> CC(C#N)c1cccc(Cl)c1 + Cl	chlorination of the aromatic ring	-1.261	-1.236
CC(C#N)c1ccccc1 + C -> CC + N#CCc1ccccc1	exchange of groups with methane	0.199	0.150
CC(C#N)c1ccccc1 + ClCl -> CC(C#N)c1ccc(Cl)cc1 + Cl	chlorination of the aromatic ring	-1.258	-1.238
CC(C#N)c1cccs1 + O[N+](=O)[O-] -> CC(C#N)c1sccc1[N+](=O)[O-] + O	nitration of the aromatic ring with nitric acid	-1.241	-1.159
CC(C#N)c1cccs1 + C -> C#N + CC(C)c1cccs1	exchange of groups with methane	0.289	0.275
CC(C#N)c1cccs1 + C -> CCC#N + Cc1cccs1	exchange of groups with methane	0.035	-0.077
CC(C#N)c1cccs1 + ClCl -> CC(C#N)c1cc(Cl)cs1 + Cl	chlorination of the aromatic ring	-1.180	-1.157
CC(C#N)c1cccs1 + ClCl -> N#CC(CCl)c1cccs1 + Cl	chlorination of a saturated carbon	-1.158	-1.137
CC(C#N)c1cccs1 + ClCl -> CC(C#N)c1sccc1Cl + Cl	chlorination of the aromatic ring	-1.237	-1.212
CC(C#N)c1cccs1 + ClCl -> CC(Cl)(C#N)c1cccs1 + Cl	chlorination of a saturated carbon	-1.068	-1.027
CC(C#N)c1cccs1 + O -> CC(C(N)=O)c1cccs1	addition of water to the C≡N bond	-0.865	-0.372
CC(C#N)c1ccncc1 + ClCl -> CC(C#N)c1ccncc1Cl + Cl	chlorination of the aromatic ring	-1.251	-1.221
CC(C#N)c1ccncc1 + O[N+](=O)[O-] -> CC(C#N)c1ccncc1[N+](=O)[O-] + O	nitration of the aromatic ring with nitric acid	-1.103	-1.024
CC(C#N)c1ccncc1 + ClCl -> CC(C#N)c1ccnc(Cl)c1 + Cl	chlorination of the aromatic ring	-1.320	-1.294
CC(C#N)c1ccncc1 + O -> CC(C(N)=O)c1ccncc1	addition of water to the C≡N bond	-0.803	-0.315
CC(C#N)c1ccncc1 + ClCl -> N#CC(CCl)c1ccncc1 + Cl	chlorination of a saturated carbon	-1.121	-1.098
CC(C#N)c1ccncc1 + O[N+](=O)[O-] -> CC(C#N)c1ccnc([N+](=O)[O-])c1 + O	nitration of the aromatic ring with nitric acid	-1.216	-1.152
CC(C#N)c1ccncc1 + C -> CC#N + CCc1ccncc1	exchange of groups with methane	0.034	-0.034
CC(C#N)c1ccncc1 + C -> CC + N#CCc1ccncc1	exchange of groups with methane	0.213	0.164